## Heats of reaction, calculated (gas phase, 298.15 K, ±0.6 kcal/mol)

| reaction | ΔH (kcal/mol) | Gibbs energy of reaction (kcal/mol) |
| --- | --- | --- |
| Clc1cnn[nH]1 + nitric acid, O[N+](=O)[O-] = O=[N+]([O-])c1nn[nH]c1Cl + water, O | -21.1 | -19.8 |
| Clc1cnn[nH]1 + chlorine, ClCl = Clc1nn[nH]c1Cl + hydrogen chloride, Cl | -25.2 | -24.8 |
| Clc1cnncn1 + chlorine, ClCl = Clc1ncnnc1Cl + hydrogen chloride, Cl | -26.6 | -26.1 |
| Clc1cnncn1 + nitric acid, O[N+](=O)[O-] = O=[N+]([O-])c1nncnc1Cl + water, O | -18.6 | -17.6 |
| Clc1cnncn1 + chlorine, ClCl = Clc1cnnc(Cl)n1 + hydrogen chloride, Cl | -27.7 | -27.2 |
| Clc1cnncn1 + nitric acid, O[N+](=O)[O-] = O=[N+]([O-])c1nncc(Cl)n1 + water, O | -19.7 | -18.4 |
| Clc1cnno1 + chlorine, ClCl = Clc1nnoc1Cl + hydrogen chloride, Cl | -23.5 | -23.0 |
| Clc1cnno1 + nitric acid, O[N+](=O)[O-] = O=[N+]([O-])c1nnoc1Cl + water, O | -18.4 | -17.3 |
| Clc1conc1Cl + chlorine, ClCl = Clc1noc(Cl)c1Cl + hydrogen chloride, Cl | -25.6 | -25.1 |
| Clc1conc1Cl + nitric acid, O[N+](=O)[O-] = O=[N+]([O-])c1onc(Cl)c1Cl + water, O | -17.5 | -16.2 |
| Clc1nc(Br)no1 + hydrogen chloride, Cl = Clc1noc(Cl)n1 + hydrogen bromide, Br | 0.7 | 0.7 |
| Clc1nc[nH]n1 + nitric acid, O[N+](=O)[O-] = O=[N+]([O-])c1nc(Cl)n[nH]1 + water, O | -20.7 | -19.5 |
| Clc1nc[nH]n1 + chlorine, ClCl = Clc1n[nH]c(Cl)n1 + hydrogen chloride, Cl | -25.8 | -25.4 |
| Clc1ncc(Br)nn1 + chlorine, ClCl = Clc1nnc(Br)c(Cl)n1 + hydrogen chloride, Cl | -28.0 | -27.5 |
| Clc1ncc(Br)nn1 + nitric acid, O[N+](=O)[O-] = O=[N+]([O-])c1nc(Cl)nnc1Br + water, O | -18.7 | -17.7 |
| Clc1ncc(Br)nn1 + hydrogen chloride, Cl = Clc1cnc(Cl)nn1 + hydrogen bromide, Br | 0.8 | 0.8 |
| Clc1ncc2c(n1)NCC2 + nitric acid, O[N+](=O)[O-] = O=[N+]([O-])c1nc(Cl)nc2c1CCN2 + water, O | -27.9 | -26.6 |
| Clc1ncc2c(n1)NCC2 + chlorine, ClCl = Clc1ncc2c(n1)NC(Cl)C2 + hydrogen chloride, Cl | -32.7 | -32.2 |
| Clc1ncc2c(n1)NCC2 + chlorine, ClCl = Clc1nc(Cl)c2c(n1)NCC2 + hydrogen chloride, Cl | -31.3 | -30.9 |
| Clc1ncc2c(n1)NCC2 + chlorine, ClCl = Clc1ncc2c(n1)NCC2Cl + hydrogen chloride, Cl | -28.4 | -28.0 |